## Conformers, computed (isolated molecules, atoms numbered as in the SMILES, hydrogens last, from a machine-learned potential, ±0.1 kcal/mol)

### CP(C)[C@H]1CCSCN1

conformer	shape	relative energy (kcal/mol)
1	C1-P2-C4-C5 163°; P2 on C4 equatorial	0.00
2	C1-P2-C4-C5 -81°; P2 on C4 equatorial	0.41
3	C1-P2-C4-C5 38°; P2 on C4 equatorial	2.49
4	C1-P2-C4-C5 163°	4.32
5	C1-P2-C4-C5 -83°	4.95

### O=C1N[C@H](F)[C@@H]1c1cccs1

conformer	shape	relative energy (kcal/mol)
1	C4-C6-C7-C8 -95°	0.00
2	C4-C6-C7-C8 125°	0.52

### C#CCC(=O)SCS

conformer	shape	relative energy (kcal/mol)
1	C2-C3-C4-O5 -87°; C3-C4-S6-C7 -177°; C4-S6-C7-S8 76°; S6-C7-S8-H14 -72°	0.00
2	C2-C3-C4-O5 -96°; C3-C4-S6-C7 -178°; C4-S6-C7-S8 -77°; S6-C7-S8-H14 73°	0.04
3	C2-C3-C4-O5 -4°; C3-C4-S6-C7 178°; C4-S6-C7-S8 -75°; S6-C7-S8-H14 74°	0.08
4	C2-C3-C4-O5 -94°; C3-C4-S6-C7 -176°; C4-S6-C7-S8 179°; S6-C7-S8-H14 -67°	1.62
5	C2-C3-C4-O5 -1°; C3-C4-S6-C7 179°; C4-S6-C7-S8 -180°; S6-C7-S8-H14 69°	1.78

### CC#C[SiH2]OCN(C)C

conformer	shape	relative energy (kcal/mol)
1	C3-Si4-O5-C6 51°; Si4-O5-C6-N7 -140°; O5-C6-N7-C8 -62°	0.00
2	C3-Si4-O5-C6 -57°; Si4-O5-C6-N7 177°; O5-C6-N7-C8 -64°	0.14
3	C3-Si4-O5-C6 -86°; Si4-O5-C6-N7 47°; O5-C6-N7-C8 -161°	0.87
4	C3-Si4-O5-C6 -180°; Si4-O5-C6-N7 180°; O5-C6-N7-C8 -64°	1.17
5	C3-Si4-O5-C6 179°; Si4-O5-C6-N7 -180°; O5-C6-N7-C8 -64°	1.18

### CC(C)ONc1cc(/N=C/c2cnccn2)cc2ccccc12

conformer	shape	relative energy (kcal/mol)
1	C1-C2-O4-N5 68°; C2-O4-N5-C6 -124°; O4-N5-C6-C7 15°; C7-C8-N9-C10 33°; N9-C10-C11-C12 2°	0.00
2	C1-C2-O4-N5 -170°; C2-O4-N5-C6 -123°; O4-N5-C6-C7 15°; C7-C8-N9-C10 -139°; N9-C10-C11-C12 -1°	0.13
3	C1-C2-O4-N5 -67°; C2-O4-N5-C6 123°; O4-N5-C6-C7 -13°; C7-C8-N9-C10 -138°; N9-C10-C11-C12 3°	0.14
4	C1-C2-O4-N5 -70°; C2-O4-N5-C6 -113°; O4-N5-C6-C7 15°; C7-C8-N9-C10 -136°; N9-C10-C11-C12 0°	0.23
5	C1-C2-O4-N5 -64°; C2-O4-N5-C6 -124°; O4-N5-C6-C7 15°; C7-C8-N9-C10 -137°; N9-C10-C11-C12 0°	0.97

### CC(C)ONc1cc(/N=C\c2cnccn2)cc2ccccc12

conformer	shape	relative energy (kcal/mol)
1	C1-C2-O4-N5 74°; C2-O4-N5-C6 103°; O4-N5-C6-C7 -9°; C7-C8-N9-C10 -53°; N9-C10-C11-C12 -34°	0.00
2	C1-C2-O4-N5 62°; C2-O4-N5-C6 122°; O4-N5-C6-C7 -16°; C7-C8-N9-C10 -61°; N9-C10-C11-C12 -31°	0.51
3	C1-C2-O4-N5 67°; C2-O4-N5-C6 -123°; O4-N5-C6-C7 13°; C7-C8-N9-C10 106°; N9-C10-C11-C12 -22°	0.76
4	C1-C2-O4-N5 -64°; C2-O4-N5-C6 -125°; O4-N5-C6-C7 14°; C7-C8-N9-C10 -64°; N9-C10-C11-C12 -28°	1.68